Computed electron affinities of radicals (gas phase, 298.15 K, ±0.5 kcal/mol)

radical: anion; electron affinity (kcal/mol)
[CH2]C(=O)OCSSC: [CH2-]C(=O)OCSSC; 50.5